## Calculated geometry and vibrations (isolated molecules, Å, at the energy minimum)

### C=Cc1ccc(S)c(C=C)c1, C10H10S

Frequencies (harmonic, cm-1): 31, 88, 107, 151, 179, 184, 268, 293, 312, 355, 420, 456, 489, 518, 588, 625, 659, 728, 734, 760, 838, 912, 919, 923, 940, 943, 974, 1016, 1026, 1048, 1066, 1079, 1169, 1197, 1248, 1302, 1314, 1323, 1336, 1420, 1451, 1472, 1515, 1601, 1641, 1676, 1681, 2704, 3149, 3152, 3160, 3161, 3174, 3187, 3203, 3243, 3248
Zero-point energy: 103.4 kcal/mol
Entropy at 298.15 K (vibrations below 60 cm^-1 counted as 60): 431.1 J/(mol K)
Rotational constants (GHz): 1.582, 0.642, 0.460

21
C=Cc1ccc(S)c(C=C)c1 C10H10S
C -2.1427 0.8940 2.3705
C -0.5911 -0.3735 0.1050
H -0.4949 -2.8313 -3.7391
C 1.3645 -0.1434 -1.2565
C 0.0994 -0.7074 -1.0576
H 2.8627 1.1857 -0.5024
H -1.5570 -0.8265 0.2898
C 1.8993 0.7282 -0.3253
H -0.2244 0.8868 3.2053
H -2.7634 0.8268 1.4873
H -1.5348 -1.9324 -1.7686
H -2.6359 1.0754 3.3140
C -0.0648 0.4882 1.0716
H 0.8898 2.8241 2.3425
S 1.9859 2.1505 1.9779
C -0.8140 0.7728 2.3032
C 1.1987 1.0490 0.8397
H 1.0627 -1.9086 -3.3955
C -0.5189 -1.6392 -2.0078
H 1.9290 -0.3703 -2.1497
C 0.0500 -2.1489 -3.1045

### C=Cc1ccc(S)c(Cc2ccccc2)c1, C15H14S

Frequencies (harmonic, cm-1): 26, 32, 45, 63, 116, 170, 182, 203, 236, 271, 295, 313, 346, 410, 421, 435, 467, 495, 518, 574, 618, 632, 637, 696, 710, 735, 744, 770, 819, 847, 862, 904, 914, 923, 932, 957, 964, 972, 991, 1007, 1016, 1018, 1050, 1059, 1094, 1103, 1161, 1173, 1190, 1200, 1206, 1219, 1251, 1294, 1313, 1316, 1339, 1345, 1373, 1447, 1461, 1477, 1488, 1515, 1532, 1602, 1631, 1646, 1652, 1681, 2684, 3033, 3077, 3152, 3159, 3168, 3174, 3176, 3177, 3187, 3196, 3196, 3208, 3246
Zero-point energy: 151.4 kcal/mol
Entropy at 298.15 K (vibrations below 60 cm^-1 counted as 60): 504.6 J/(mol K)
Rotational constants (GHz): 0.775, 0.304, 0.247

30
C=Cc1ccc(S)c(Cc2ccccc2)c1 C15H14S
C -0.4694 -3.1135 -1.0877
H -0.4797 1.9383 -1.1101
S 1.8446 -0.5388 2.4470
C 1.4439 0.1535 -0.6123
H 2.6836 -4.2333 -1.6007
C 0.5372 0.8205 0.3838
C -0.1900 -1.7748 -0.8337
H -1.8101 2.6069 2.9013
H 0.3438 -5.0450 -1.5588
C -1.1585 2.1102 2.1943
C 0.5612 -4.0039 -1.3677
C -2.6398 3.6157 -0.8776
C -0.2238 1.1913 2.6513
C 2.1509 -2.2087 -1.1376
C 1.1236 -1.3065 -0.8593
H -3.4069 4.3426 -1.0973
H -0.9960 -1.0904 -0.6033
C -2.3009 3.3453 0.3868
C 1.8746 -3.5476 -1.3913
H 2.4778 0.2295 -0.2684
H -1.4927 -3.4611 -1.0612
C -1.2834 2.3869 0.8332
H -0.1536 0.9672 3.7067
H 1.7976 -1.4806 1.4958
H 3.1756 -1.8582 -1.1484
H -2.1741 3.1229 -1.7195
C -0.4214 1.7283 -0.0497
H 1.3807 0.6953 -1.5583
H -2.8202 3.8664 1.1833
C 0.6256 0.5418 1.7593